# Computed geometry (isolated molecules, Å, at the energy minimum)

## C=C[C@@H](O/C=C\[S@@](C)=O)c1ccc(C)cc1, C13H16O2S

Rotational constants (GHz): 0.774, 0.243, 0.215

32
C13H16O2S
C -2.540 0.081 -1.207
C -0.932 0.325 0.683
H -0.056 -2.282 0.723
O -0.672 -1.360 -1.041
C 1.102 3.046 3.341
H -1.768 -0.528 2.463
C 0.106 -2.224 -0.347
H 2.130 3.211 3.024
H 1.503 -0.552 -2.370
C -0.079 1.307 0.177
C -0.455 1.109 2.917
H 1.114 2.672 4.363
S 1.270 -2.895 -2.729
C 2.155 -1.327 -2.771
H -0.604 1.023 3.986
C -1.113 0.233 2.056
C -1.624 -0.632 -0.260
C 1.039 -2.945 -0.970
H 0.599 4.014 3.345
H 1.247 2.923 0.633
H -3.291 0.696 -0.726
H 2.399 -1.126 -3.811
C 0.581 2.170 1.037
H -1.725 -0.602 -3.023
O 2.256 -3.954 -3.049
H -3.164 0.559 -3.150
H 3.060 -1.429 -2.176
C 0.401 2.087 2.422
H -2.207 -1.346 0.334
H 0.066 1.385 -0.892
H 1.671 -3.648 -0.448
C -2.469 0.008 -2.534

## C=C[C@@H](O/C=C/[S@@](C)=O)c1ccc(F)cc1, C12H13FO2S

Rotational constants (GHz): 0.601, 0.269, 0.210

29
C12H13FO2S
F 0.844 2.552 3.763
H 1.376 -0.993 1.068
C 1.138 0.636 2.440
H 0.544 2.809 -0.702
H -4.935 -2.208 0.639
H 0.580 0.892 -2.054
H -1.465 -2.993 -1.224
H 0.469 3.846 1.564
H -3.599 -3.380 0.476
C 3.563 0.287 -1.195
O 0.344 -1.034 -1.371
C -3.870 -2.325 0.455
H 1.291 0.052 3.335
C 1.185 0.065 1.176
C 1.053 0.218 -1.331
C -1.805 -1.968 -1.194
C 0.675 2.794 1.436
H 4.527 0.043 -1.615
C 0.979 0.843 0.036
H -1.414 0.091 -1.253
C 0.888 1.995 2.543
H 3.544 0.852 -0.273
H 2.483 -0.660 -2.726
O -3.729 -0.195 -1.085
C -0.997 -0.911 -1.267
C 2.443 -0.094 -1.804
C 0.719 2.202 0.177
S -3.545 -1.663 -1.185
H -3.286 -1.754 1.173

## C=C[C@@H](O/C=C/S)B(O)O, C5H9BO3S

Rotational constants (GHz): 2.131, 0.523, 0.444

19
C5H9BO3S
H -2.639 0.404 -1.308
H -1.866 -1.469 1.737
C 0.030 -0.211 0.575
C 2.278 -0.416 -0.504
C -1.608 0.528 -1.006
C -0.799 1.387 -1.636
O -1.305 -0.278 0.038
H 0.297 0.838 0.747
H 0.682 -1.733 -0.867
H 2.638 0.467 0.007
C 1.027 -0.843 -0.351
H -1.364 3.476 -2.562
H 0.242 1.503 -1.381
H 0.942 -1.433 3.580
O -1.168 -1.582 2.389
B -0.034 -0.963 1.979
O 1.076 -0.959 2.756
H 2.977 -0.948 -1.132
S -1.406 2.233 -3.059